# Tautomeric equilibria, calculated (isolated molecules, 298.15 K, ±0.5 kcal/mol)

tautomer A	tautomer B	ΔH (A to B) (kcal/mol)	ΔG (A to B) (kcal/mol)	B at equilibrium (%)
C=CCC(Cl)N=O	C=CCC(Cl)=NO	-17.8	-17.7	>99
c1cc2[nH]ncc2cn1	c1cc2n[nH]cc2cn1	4.7	4.9	<1
c1cc2nncc-2c[nH]1	c1cc2n[nH]cc2cn1	-12.2	-12.1	>99
CC(C)CC(O)=NCF	CC(C)CC(=O)NCF	-11.5	-11.4	>99
CC(C)C=C(O)NCF	CC(C)CC(=O)NCF	-22.3	-22.1	>99
CCNC=CC(=O)O	CCN=CCC(=O)O	5.3	5.2	<1
CCN=CC=C(O)O	CCN=CCC(=O)O	-7.9	-8.6	>99
COC(Br)N=C(O)c1ccccc1	COC(Br)NC(=O)c1ccccc1	-9.6	-10.1	>99
CSCC(=C(O)O)S(C)=O	CSCC(C(=O)O)S(C)=O	-13.0	-13.1	>99
FC(F)(F)c1ccc2[nH]c(Cl)nc2c1	FC(F)(F)c1ccc2nc(Cl)[nH]c2c1	0.1	0.1	45
CC(C)=C1C=CC(N(C)C)=CN1	CC(C)c1ccc(N(C)C)cn1	-24.5	-23.9	>99
C[Si](C)(C)c1cc2ccn[nH]c-2cc1=N	C[Si](C)(C)c1cc2ccnnc2cc1N	-14.4	-14.2	>99
CC(C=C(N)O)CC1CC1	CC(CC(N)=O)CC1CC1	-22.6	-23.2	>99
CC(CC(=N)O)CC1CC1	CC(CC(N)=O)CC1CC1	-11.4	-12.0	>99
N#CC1C(=S)C=CC=C1[N+](=O)[O-]	N#Cc1c(S)cccc1[N+](=O)[O-]	-28.9	-28.6	>99
N#Cc1ccc(C=CCC=N)cc1	N#Cc1ccc(C=CC=CN)cc1	-5.3	-4.9	>99